Electron affinities of radicals, computed (isolated molecules, 298.15 K, from a machine-learned potential, ±2 kJ/mol):

radical: anion | electron affinity (kJ/mol)
[CH2]C(=O)NCCC(C)OC: [CH2-]C(=O)NCCC(C)OC | 150
COC(C)C[CH]C(C)=O: COC(C)C[CH-]C(C)=O | 181
COC(C)C[CH]C=O: COC(C)C[CH-]C=O | 185
[CH2]C(=O)CCC(C)OC: [CH2-]C(=O)CCC(C)OC | 191
COC(C)CCC[O]: COC(C)CCC[O-] | 194
COC(C)C[CH]S(C)(=O)=O: COC(C)C[CH-]S(C)(=O)=O | 204
[CH2]S(=O)(=O)CCC(C)OC: [CH2-]S(=O)(=O)CCC(C)OC | 219
COC(C)CC[N]C(C)=O: COC(C)CC[N-]C(C)=O | 263